# Acidities of O=[N+]([O-])c1cnc(C=Cc2ccncn2)[nH]1, calculated (gas phase, 298.15 K, ±0.6 kcal/mol)

ion formed: atom, deprotonation enthalpy (kcal/mol)
O=[N+]([O-])c1cnc(C=Cc2ccncn2)[n-]1: N, 321.4